Computed bond dissociation enthalpy by substituent (isolated molecules, 298.15 K, ±0.02 eV)

{"substituent": "cyclopropyl", "molecule": "CC(=O)Nc1cccc(C2CC2)n1", "product": "CC(=O)Nc1[c]ccc(C2CC2)n1 + [H]", "bond_dissociation_enthalpy_ev": 4.906}
{"substituent": "H", "molecule": "CC(=O)Nc1ccccn1 (2-acetamidopyridine)", "product": "CC(=O)Nc1[c]cccn1 + [H]", "bond_dissociation_enthalpy_ev": 4.951}
{"substituent": "methoxycarbonyl", "molecule": "COC(=O)c1cccc(NC(C)=O)n1", "product": "COC(=O)c1cc[c]c(NC(C)=O)n1 + [H]", "bond_dissociation_enthalpy_ev": 4.958}
{"substituent": "cyano", "molecule": "CC(=O)Nc1cccc(C#N)n1", "product": "CC(=O)Nc1[c]ccc(C#N)n1 + [H]", "bond_dissociation_enthalpy_ev": 4.964}
{"substituent": "methylsulfonyl", "molecule": "CC(=O)Nc1cccc(S(C)(=O)=O)n1", "product": "CC(=O)Nc1[c]ccc(S(C)(=O)=O)n1 + [H]", "bond_dissociation_enthalpy_ev": 4.964}
{"substituent": "aminomethyl", "molecule": "CC(=O)Nc1cccc(CN)n1", "product": "CC(=O)Nc1[c]ccc(CN)n1 + [H]", "bond_dissociation_enthalpy_ev": 4.965}
{"substituent": "ethyl", "molecule": "CCc1cccc(NC(C)=O)n1", "product": "CCc1cc[c]c(NC(C)=O)n1 + [H]", "bond_dissociation_enthalpy_ev": 4.966}
{"substituent": "benzyl", "molecule": "CC(=O)Nc1cccc(Cc2ccccc2)n1", "product": "CC(=O)Nc1[c]ccc(Cc2ccccc2)n1 + [H]", "bond_dissociation_enthalpy_ev": 4.966}
{"substituent": "trifluoromethyl", "molecule": "CC(=O)Nc1cccc(C(F)(F)F)n1", "product": "CC(=O)Nc1[c]ccc(C(F)(F)F)n1 + [H]", "bond_dissociation_enthalpy_ev": 4.967}
{"substituent": "tert-butyl", "molecule": "CC(=O)Nc1cccc(C(C)(C)C)n1", "product": "CC(=O)Nc1[c]ccc(C(C)(C)C)n1 + [H]", "bond_dissociation_enthalpy_ev": 4.968}
{"substituent": "phenyl", "molecule": "CC(=O)Nc1cccc(-c2ccccc2)n1", "product": "CC(=O)Nc1[c]ccc(-c2ccccc2)n1 + [H]", "bond_dissociation_enthalpy_ev": 4.970}
{"substituent": "hydroxymethyl", "molecule": "CC(=O)Nc1cccc(CO)n1", "product": "CC(=O)Nc1[c]ccc(CO)n1 + [H]", "bond_dissociation_enthalpy_ev": 4.981}
{"substituent": "nitro", "molecule": "CC(=O)Nc1cccc([N+](=O)[O-])n1", "product": "CC(=O)Nc1[c]ccc([N+](=O)[O-])n1 + [H]", "bond_dissociation_enthalpy_ev": 4.983}
{"substituent": "bromo", "molecule": "CC(=O)Nc1cccc(Br)n1", "product": "CC(=O)Nc1[c]ccc(Br)n1 + [H]", "bond_dissociation_enthalpy_ev": 4.983}
{"substituent": "mercapto", "molecule": "CC(=O)Nc1cccc(S)n1", "product": "CC(=O)Nc1[c]ccc(S)n1 + [H]", "bond_dissociation_enthalpy_ev": 4.986}
{"substituent": "methylthio", "molecule": "CSc1cccc(NC(C)=O)n1", "product": "CSc1cc[c]c(NC(C)=O)n1 + [H]", "bond_dissociation_enthalpy_ev": 4.987}
{"substituent": "chloro", "molecule": "CC(=O)Nc1cccc(Cl)n1", "product": "CC(=O)Nc1[c]ccc(Cl)n1 + [H]", "bond_dissociation_enthalpy_ev": 4.988}
{"substituent": "amino", "molecule": "CC(=O)Nc1cccc(N)n1", "product": "CC(=O)Nc1[c]ccc(N)n1 + [H]", "bond_dissociation_enthalpy_ev": 5.007}
{"substituent": "fluoro", "molecule": "CC(=O)Nc1cccc(F)n1", "product": "CC(=O)Nc1[c]ccc(F)n1 + [H]", "bond_dissociation_enthalpy_ev": 5.007}
{"substituent": "hydroxy", "molecule": "CC(=O)Nc1cccc(O)n1", "product": "CC(=O)Nc1[c]ccc(O)n1 + [H]", "bond_dissociation_enthalpy_ev": 5.012}

{"substituent": "methoxy", "molecule": "COCC(=O)CC(O)S", "product": "[CH2]C(=O)COC + O[CH]S", "bond_dissociation_enthalpy_ev": 3.396}
{"substituent": "hydroxy", "molecule": "O=C(CO)CC(O)S", "product": "[CH2]C(=O)CO + O[CH]S", "bond_dissociation_enthalpy_ev": 3.398}
{"substituent": "bromo", "molecule": "O=C(CBr)CC(O)S", "product": "[CH2]C(=O)CBr + O[CH]S", "bond_dissociation_enthalpy_ev": 3.403}
{"substituent": "4-pyridyl", "molecule": "O=C(Cc1ccncc1)CC(O)S", "product": "[CH2]C(=O)Cc1ccncc1 + O[CH]S", "bond_dissociation_enthalpy_ev": 3.424}
{"substituent": "H", "molecule": "CC(=O)CC(O)S", "product": "[CH2]C(C)=O + O[CH]S", "bond_dissociation_enthalpy_ev": 3.447}
{"substituent": "methoxymethyl", "molecule": "COCCC(=O)CC(O)S", "product": "[CH2]C(=O)CCOC + O[CH]S", "bond_dissociation_enthalpy_ev": 3.460}